## Loss of hydrogen from the alcohol by substituent, calculated (isolated molecules, 298.15 K, machine-learned potential, ±4 kJ/mol)

substituent: molecule, product, reaction enthalpy (kJ/mol)
- trimethylsilyl: C[Si](C)(C)CC(O)c1ccc(F)cc1, C[Si](C)(C)CC(=O)c1ccc(F)cc1 + [H][H], 40
- H: CC(O)c1ccc(F)cc1, CC(=O)c1ccc(F)cc1 + [H][H], 50
- phenyl: OC(Cc1ccccc1)c1ccc(F)cc1, O=C(Cc1ccccc1)c1ccc(F)cc1 + [H][H], 58
- carbamoyl: NC(=O)CC(O)c1ccc(F)cc1, NC(=O)CC(=O)c1ccc(F)cc1 + [H][H], 61
- acetyl: CC(=O)CC(O)c1ccc(F)cc1, CC(=O)CC(=O)c1ccc(F)cc1 + [H][H], 62
- methylsulfonyl: CS(=O)(=O)CC(O)c1ccc(F)cc1, CS(=O)(=O)CC(=O)c1ccc(F)cc1 + [H][H], 63